Electron affinities of radicals, computed (gas phase, 298.15 K, from a machine-learned potential, ±0.5 kcal/mol)

{"radical": "[CH2]C(=O)NC1CNC1=O", "anion": "[CH2-]C(=O)NC1CNC1=O", "electron_affinity_kcal_per_mol": 42.8}
{"radical": "CC(=O)N[C]1CNC1=O", "anion": "CC(=O)N[C-]1CNC1=O", "electron_affinity_kcal_per_mol": 42.9}
{"radical": "CC(=O)CC1[CH]C(=O)N1", "anion": "CC(=O)CC1[CH-]C(=O)N1", "electron_affinity_kcal_per_mol": 46.4}
{"radical": "[CH2]C(=O)NC1CC(=O)N1", "anion": "[CH2-]C(=O)NC1CC(=O)N1", "electron_affinity_kcal_per_mol": 47.8}
{"radical": "CC(=O)NC1[CH]C(=O)N1", "anion": "CC(=O)NC1[CH-]C(=O)N1", "electron_affinity_kcal_per_mol": 51.5}
{"radical": "CC(=O)[CH]C1CC(=O)N1", "anion": "CC(=O)[CH-]C1CC(=O)N1", "electron_affinity_kcal_per_mol": 55.2}
{"radical": "[CH2]C(=O)CC1CC(=O)N1", "anion": "[CH2-]C(=O)CC1CC(=O)N1", "electron_affinity_kcal_per_mol": 55.8}
{"radical": "CC(=O)CC1CC(=O)[N]1", "anion": "CC(=O)CC1CC(=O)[N-]1", "electron_affinity_kcal_per_mol": 69.9}
{"radical": "CC(=O)[N]C1CNC1=O", "anion": "CC(=O)[N-]C1CNC1=O", "electron_affinity_kcal_per_mol": 71.4}
{"radical": "CC(=O)NC1C[N]C1=O", "anion": "CC(=O)NC1C[N-]C1=O", "electron_affinity_kcal_per_mol": 72.8}
{"radical": "CC(=O)NC1CC(=O)[N]1", "anion": "CC(=O)NC1CC(=O)[N-]1", "electron_affinity_kcal_per_mol": 75.8}
{"radical": "CC(=O)[N]C1CC(=O)N1", "anion": "CC(=O)[N-]C1CC(=O)N1", "electron_affinity_kcal_per_mol": 77.7}